Reaction enthalpies from bond strengths (calculated, isolated molecules, 298.15 K, bond dissociation enthalpies in kcal/mol, from a machine-learned potential, ±0.6 kcal/mol)

O=C1NC(=O)C(Oc2ccccc2)N1 + N → Nc1ccccc1 + O=C1NC(=O)C(O)N1: ΔH -2.7 kcal/mol
  broken: C-O in O=C1NC(=O)C(Oc2ccccc2)N1 100.8, N-H in N 107.2
  formed: C-N in Nc1ccccc1 103.9, O-H in O=C1NC(=O)C(O)N1 106.8